## Calculated acidities (isolated molecules, 298.15 K, machine-learned potential, ±2 kJ/mol)

### O=c1cc(-c2ccccc2)[nH]c(=O)[nH]1

ion formed	atom	deprotonation enthalpy (kJ/mol)
O=c1cc(-c2ccccc2)[n-]c(=O)[nH]1	N	1388.7
O=c1cc(-c2ccccc2)[nH]c(=O)[n-]1	N	1444.6

### NC(=O)c1ncccc1C=O

ion formed	atom	deprotonation enthalpy (kJ/mol)
[NH-]C(=O)c1ncccc1C=O	N	1475.2

### Nc1ccc(CC(N)O)cc1

ion formed	atom	deprotonation enthalpy (kJ/mol)
[NH-]c1ccc(CC(N)O)cc1	N	1510.7
Nc1ccc(CC(N)[O-])cc1	O	1539.3
[NH-]C(O)Cc1ccc(N)cc1	N	1588.9